## Reaction thermochemistry, calculated (gas phase, 298.15 K, ±3 kJ/mol)

reaction	ΔH (kJ/mol)
FC(F)(F)OC=CCS + ClCl (chlorine) -> FC(F)(F)OC=CC(S)Cl + Cl (hydrogen chloride)	-109.8
FC(F)(F)OC=CCS + C (methane) -> CC=COC(F)(F)F + CS (methanethiol)	10.8
FC(F)(F)OC=CCS + [H][H] (hydrogen) -> FC(F)(F)OCCCS	-127.1
FC(F)(F)OC=CCS + C (methane) -> C=COC(F)(F)F + CCS	17.5